Bond lengths and angles of COC(=O)N(N)c1nn[nH]n1, computed (isolated molecules, atoms numbered as in the SMILES, hydrogens last):

bond,length (Å)
C1-O2,1.432
O2-C3,1.337
C3=O4,1.206
C3-N5,1.376
N5-N6,1.407
N5-C7,1.393
C7:N8,1.352
N8:N9,1.305
N9:N10,1.322
N10:N11,1.318
N11:C7,1.324

angle,value (degrees)
C1-O2-C3,113.9
O2-C3-O4,125.7
O2-C3-N5,110.8
O4-C3-N5,123.4
C3-N5-N6,119.0
C3-N5-C7,122.2
N6-N5-C7,115.8
N5-C7-N8,123.8
N5-C7-N11,123.2
N8-C7-N11,112.9
C7-N8-N9,106.0
N8-N9-N10,105.5
N9-N10-N11,115.1
N10-N11-C7,100.5